## Computed geometry (isolated molecules, Å, at the energy minimum)

31
C12H15NO2S
H 0.5435 -0.2342 0.6038
C -1.1909 3.3783 -0.1682
C 1.1069 -2.8073 0.7512
C -0.8812 1.1880 -1.1375
C -2.5391 3.3450 -0.5090
H 2.6652 -0.2929 -0.6482
C -2.2317 1.1604 -1.4744
H 1.3165 -3.8537 0.6024
H 0.3721 -2.5433 -1.1891
H -0.0311 -3.5226 3.4017
H 0.6881 2.3410 -0.2339
H 0.3944 -2.0404 4.3048
C -0.3639 2.3075 -0.4870
H -0.7818 4.2395 0.3407
C 1.2962 0.4191 -2.0930
H -0.5338 -0.6605 -2.1154
H -2.6385 0.2929 -1.9783
N 0.2192 -0.7527 -0.2028
S 1.5442 -2.1688 2.2917
O 1.6756 -0.7345 2.1698
H -3.1803 4.1805 -0.2665
C -3.0586 2.2351 -1.1655
H 1.1764 0.9395 -3.0369
C 0.0082 -0.0029 -1.4297
H -0.7183 -1.9404 2.9076
H 3.3898 0.5536 -2.1219
C 0.5726 -2.0545 -0.2419
C 0.1420 -2.4528 3.3301
C 2.5125 0.2131 -1.5921
O 2.6306 -2.9366 2.8227
H -4.1047 2.2046 -1.4353
SMILES: C=C[C@@H](N/C=C\S(C)(=O)=O)c1ccccc1